Conformers, computed (isolated molecules, atoms numbered as in the SMILES, hydrogens last, machine-learned potential, ±0.1 kcal/mol)

**C#C[C@H]1CO[C@@H](SCc2cc(CO)cc(NO)c2)C[C@@H](O)C1**

conformer,shape,ΔE (kcal/mol)
1,O5-C6-S7-C8 -58°; C6-S7-C8-C9 -61°; S7-C8-C9-C10 -79°; C10-C11-C12-O13 -49°; C11-C12-O13-H33 -54°,0.00
2,O5-C6-S7-C8 -57°; C6-S7-C8-C9 -59°; S7-C8-C9-C10 -77°; C10-C11-C12-O13 77°; C11-C12-O13-H33 51°,0.05
3,O5-C6-S7-C8 -59°; C6-S7-C8-C9 -62°; S7-C8-C9-C10 -75°; C10-C11-C12-O13 -167°; C11-C12-O13-H33 -174°,0.26
4,O5-C6-S7-C8 -50°; C6-S7-C8-C9 79°; S7-C8-C9-C10 56°; C10-C11-C12-O13 39°; C11-C12-O13-H33 56°,0.57
5,O5-C6-S7-C8 -50°; C6-S7-C8-C9 79°; S7-C8-C9-C10 -124°; C10-C11-C12-O13 -48°; C11-C12-O13-H33 -54°,0.83

**C#C[C@H]1COC[C@H](NN)[C@]1(F)SC**

conformer,shape,ΔE (kcal/mol)
1,C6-C7-N8-N9 142°; C7-N8-N9-H22 81°; C7-C10-S12-C13 63°; C2 on C3 equatorial; N8 on C7 axial; F11 on C10 axial; S12 on C10 equatorial,0.00
2,C6-C7-N8-N9 76°; C7-N8-N9-H22 -154°; C7-C10-S12-C13 -179°; C2 on C3 axial; N8 on C7 equatorial; F11 on C10 equatorial; S12 on C10 axial,0.14
3,C6-C7-N8-N9 73°; C7-N8-N9-H22 -96°; C7-C10-S12-C13 151°; C2 on C3 equatorial; N8 on C7 axial; F11 on C10 axial; S12 on C10 equatorial,0.42
4,C6-C7-N8-N9 169°; C7-N8-N9-H22 -94°; C7-C10-S12-C13 91°; C2 on C3 axial; N8 on C7 equatorial; F11 on C10 equatorial; S12 on C10 axial,0.65
5,C6-C7-N8-N9 90°; C7-N8-N9-H22 82°; C7-C10-S12-C13 -92°; C2 on C3 equatorial; N8 on C7 axial; F11 on C10 axial; S12 on C10 equatorial,1.88

**C#C[C@H]1COC[C@@H]1OC(=O)c1ccnnc1**

conformer,shape,ΔE (kcal/mol)
1,C6-C7-O8-C9 76°; C7-O8-C9-O10 -2°; O8-C9-C11-C12 177°,0.00
2,C6-C7-O8-C9 80°; C7-O8-C9-O10 1°; O8-C9-C11-C12 -179°,0.50
3,C6-C7-O8-C9 168°; C7-O8-C9-O10 0°; O8-C9-C11-C12 179°,0.52
4,C6-C7-O8-C9 169°; C7-O8-C9-O10 1°; O8-C9-C11-C12 -1°,0.67
5,C6-C7-O8-C9 81°; C7-O8-C9-O10 1°; O8-C9-C11-C12 3°,0.80

**C#C[C@H]1COCC[C@H]([C@H](NN)C(=O)c2cnoc2)C1**

conformer,shape,ΔE (kcal/mol)
1,C7-C8-C9-N10 -69°; C8-C9-N10-N11 172°; C9-N10-N11-H31 -156°; C8-C9-C12-O13 108°; C9-C12-C14-C15 172°,0.00
2,C7-C8-C9-N10 -65°; C8-C9-N10-N11 171°; C9-N10-N11-H31 -79°; C8-C9-C12-O13 108°; C9-C12-C14-C15 175°,3.77
3,C7-C8-C9-N10 176°; C8-C9-N10-N11 -38°; C9-N10-N11-H31 88°; C8-C9-C12-O13 -116°; C9-C12-C14-C15 -176°,3.99
4,C7-C8-C9-N10 57°; C8-C9-N10-N11 67°; C9-N10-N11-H31 31°; C8-C9-C12-O13 -85°; C9-C12-C14-C15 179°,4.60
5,C7-C8-C9-N10 160°; C8-C9-N10-N11 172°; C9-N10-N11-H31 158°; C8-C9-C12-O13 -99°; C9-C12-C14-C15 -171°,5.84

**C#C[C@H]1COCC[C@@H]([C@@H](NN)C(=O)c2cnoc2)C1**

conformer,shape,ΔE (kcal/mol)
1,C7-C8-C9-N10 71°; C8-C9-N10-N11 -173°; C9-N10-N11-H31 155°; C8-C9-C12-O13 -104°; C9-C12-C14-C15 -175°,0.00
2,C7-C8-C9-N10 -170°; C8-C9-N10-N11 -180°; C9-N10-N11-H31 153°; C8-C9-C12-O13 -82°; C9-C12-C14-C15 9°,1.90
3,C7-C8-C9-N10 71°; C8-C9-N10-N11 -174°; C9-N10-N11-H31 -41°; C8-C9-C12-O13 -104°; C9-C12-C14-C15 -174°,3.02
4,C7-C8-C9-N10 -179°; C8-C9-N10-N11 178°; C9-N10-N11-H31 153°; C8-C9-C12-O13 -77°; C9-C12-C14-C15 -173°,3.17

**C#C[C@H]1COCC[C@H](CCO)C1**

conformer,shape,ΔE (kcal/mol)
1,C7-C8-C9-C10 163°; C8-C9-C10-O11 -68°; C9-C10-O11-H26 168°,0.00
2,C7-C8-C9-C10 163°; C8-C9-C10-O11 177°; C9-C10-O11-H26 -179°,0.52
3,C7-C8-C9-C10 165°; C8-C9-C10-O11 177°; C9-C10-O11-H26 61°,0.65
4,C7-C8-C9-C10 61°; C8-C9-C10-O11 61°; C9-C10-O11-H26 -63°,0.90
5,C7-C8-C9-C10 -63°; C8-C9-C10-O11 -178°; C9-C10-O11-H26 180°,1.30